Computed reaction enthalpies from bond strengths (gas phase, 298.15 K, bond dissociation enthalpies in kcal/mol, ±0.5 kcal/mol)

CC(=O)OC(C)CC#N + hydrogen bromide (Br) → CC(Br)CC#N + acetic acid (CC(=O)O)
Broken: C-O in CC(=O)OC(C)CC#N 90.7, Br-H in hydrogen bromide (Br) 87.2
Formed: C-Br in CC(Br)CC#N 70.6, O-H in acetic acid (CC(=O)O) 109.3
ΔH = 177.9 - 179.9 = -2.0 kcal/mol